One bond to hydrogen stretched or pressed, calculated positions (Å) and forces (eV/Å, ±0.009). Atoms in the order of the SMILES, hydrogens last

molecule,bond,relaxed length (Å),length (Å),"force on H, away from its neighbour (eV/Å)",energy above the relaxed shape (eV)
C=C[C@H](N/C=C/[S@](C)=O)c1ccc(C#N)cc1,C12–H29,1.08,0.99,3.98,0.16

C=C[C@H](N/C=C/[S@](C)=O)c1ccc(C#N)cc1

atom,x (Å),y (Å),z (Å),Fx (eV/Å),Fy (eV/Å),Fz (eV/Å)
C1,-0.17,3.72,1.01,-0.02,-0.03,-0.01
C2,-0.77,2.53,1.11,0.02,0.02,0.00
C3,-0.43,1.35,0.25,0.02,0.00,-0.02
N4,-1.59,0.98,-0.54,-0.05,0.02,-0.01
C5,-1.46,0.15,-1.62,-0.01,0.02,0.01
C6,-0.41,-0.63,-1.91,0.03,-0.02,0.01
S7,-0.56,-1.72,-3.29,0.00,-0.01,0.00
C8,0.79,-1.03,-4.25,0.02,-0.02,0.03
O9,-1.81,-1.35,-4.00,-0.01,0.00,-0.01
C10,0.05,0.21,1.12,-0.04,0.00,-0.01
C11,1.39,0.16,1.51,-0.04,0.00,0.00
C12,1.85,-0.85,2.34,-3.71,0.09,-1.05
C13,0.97,-1.84,2.78,-0.07,0.06,-0.06
C14,1.44,-2.89,3.62,0.01,-0.03,0.02
N15,1.83,-3.75,4.30,-0.01,0.02,-0.01
C16,-0.37,-1.80,2.39,0.03,-0.02,0.01
C17,-0.82,-0.78,1.56,0.04,0.01,0.00
H18,-0.44,4.54,1.66,0.00,0.00,0.01
H19,0.60,3.89,0.28,0.00,0.00,0.01
H20,-1.55,2.36,1.85,0.00,0.00,0.00
H21,0.40,1.64,-0.42,0.00,0.00,0.01
H22,-2.27,1.72,-0.66,0.03,-0.02,0.01
H23,-2.32,0.10,-2.28,0.01,0.01,0.00
H24,0.48,-0.73,-1.30,-0.02,0.00,-0.02
H25,0.56,0.02,-4.46,0.00,0.03,-0.01
H26,1.72,-1.12,-3.69,-0.01,0.01,-0.01
H27,0.86,-1.60,-5.18,-0.01,-0.01,-0.01
H28,2.07,0.93,1.17,-0.01,-0.01,0.00
H29,2.80,-0.88,2.61,3.82,-0.12,1.11
H30,-1.04,-2.58,2.73,-0.02,-0.01,0.00
H31,-1.85,-0.76,1.24,-0.02,0.00,0.00